Calculated conformers of CO[C@@]1(SC)CCOC[C@H](C)C1 (gas phase, atoms numbered as in the SMILES, hydrogens last, machine-learned potential, ±0.1 kcal/mol):

conformer: shape | ΔE (kcal/mol)
1: C1-O2-C3-S4 -64°; O2-C3-S4-C5 -51° | 0.00
2: C1-O2-C3-S4 57°; O2-C3-S4-C5 56° | 0.37
3: C1-O2-C3-S4 -58°; O2-C3-S4-C5 -55° | 2.01
4: C1-O2-C3-S4 61°; O2-C3-S4-C5 49° | 2.36
5: C1-O2-C3-S4 61°; O2-C3-S4-C5 -95° | 2.40